Bonds broken and formed, calculated (gas phase, 298.15 K, bond dissociation enthalpies in kJ/mol, ±2 kJ/mol)

O=C(O)C12CCCC1C2 + OO (hydrogen peroxide) → OC12CCCC1C2 + O=C(O)O: ΔH -254 kJ/mol
  broken: C-C in O=C(O)C12CCCC1C2 442, O-O in OO (hydrogen peroxide) 210
  formed: C-O in OC12CCCC1C2 441, C-O in O=C(O)O 465